**Bonds broken and formed (calculated, gas phase, 298.15 K, bond dissociation enthalpies in kcal/mol, ±0.5 kcal/mol)**

CNC(=O)CCCl + ClCl -> O=C(CCCl)NCCl + Cl
Broken: C-H in CNC(=O)CCCl 94.1, Cl-Cl in ClCl 57.8
Formed: C-Cl in O=C(CCCl)NCCl 76.6, H-Cl in Cl 103.0
ΔH = 151.9 - 179.6 = -27.7 kcal/mol